Tautomeric equilibria (calculated, isolated molecules, 298.15 K, machine-learned potential, ±0.03 eV)

{"tautomer_a": "OC=CO[SiH2]Oc1ccccc1", "tautomer_b": "O=CCO[SiH2]Oc1ccccc1", "delta_h_a_to_b_ev": -0.215, "delta_g_a_to_b_ev": -0.211}
{"tautomer_a": "N=C(O)C1=CC2C=CCC1C2", "tautomer_b": "NC(=O)C1=CC2C=CCC1C2", "delta_h_a_to_b_ev": -0.462, "delta_g_a_to_b_ev": -0.479}
{"tautomer_a": "COC(O)=C1CCCCC1Cl", "tautomer_b": "COC(=O)C1CCCCC1Cl", "delta_h_a_to_b_ev": -1.200, "delta_g_a_to_b_ev": -1.173}
{"tautomer_a": "CC(=O)N=c1ccc2ccc([N+](=O)[O-])cc2[nH]1", "tautomer_b": "CC(=O)Nc1ccc2ccc([N+](=O)[O-])cc2n1", "delta_h_a_to_b_ev": -0.255, "delta_g_a_to_b_ev": -0.277}
{"tautomer_a": "C=C(O)N=c1ccc2ccc([N+](=O)[O-])cc2[nH]1", "tautomer_b": "CC(=O)Nc1ccc2ccc([N+](=O)[O-])cc2n1", "delta_h_a_to_b_ev": -1.248, "delta_g_a_to_b_ev": -1.288}
{"tautomer_a": "CC(O)=Nc1ccc2ccc([N+](=O)[O-])cc2n1", "tautomer_b": "CC(=O)Nc1ccc2ccc([N+](=O)[O-])cc2n1", "delta_h_a_to_b_ev": -0.249, "delta_g_a_to_b_ev": -0.281}
{"tautomer_a": "C=C(O)Nc1ccc2ccc([N+](=O)[O-])cc2n1", "tautomer_b": "CC(=O)Nc1ccc2ccc([N+](=O)[O-])cc2n1", "delta_h_a_to_b_ev": -0.894, "delta_g_a_to_b_ev": -0.933}